# Calculated geometry and vibrations (gas phase, Å, at the energy minimum)

## CO[C@@H]1CC[C@@](C)([Si](C)(C)C[N+](=O)[O-])C1, C10H21NO3Si

Harmonic vibrations (cm^-1): 36, 49, 52, 79, 89, 98, 111, 138, 145, 151, 164, 179, 196, 206, 235, 268, 275, 298, 320, 339, 377, 401, 449, 471, 501, 573, 646, 679, 696, 715, 729, 752, 768, 770, 820, 838, 848, 856, 867, 880, 921, 941, 947, 966, 1011, 1029, 1057, 1096, 1130, 1145, 1168, 1186, 1197, 1205, 1221, 1223, 1260, 1277, 1292, 1297, 1314, 1326, 1346, 1362, 1393, 1405, 1407, 1450, 1458, 1462, 1467, 1471, 1477, 1482, 1492, 1502, 1506, 1508, 1515, 1520, 1591, 2999, 3008, 3018, 3029, 3031, 3033, 3035, 3052, 3059, 3080, 3085, 3093, 3099, 3109, 3110, 3112, 3117, 3119, 3124, 3135, 3161
Zero-point energy: 192.6 kcal/mol
Entropy at 298.15 K (vibrations below 60 cm^-1 counted as 60): 578.5 J/(mol K)
Rotational constants (GHz): 0.713, 0.415, 0.339

36
C10H21NO3Si
C -2.1391 -0.7920 3.2514
O -1.0064 -0.0095 2.9505
C -0.0195 -0.7218 2.2186
C 1.2043 0.1710 2.1458
C 0.8125 1.2261 1.1082
C -0.1270 0.4967 0.0927
C -1.4388 1.2758 -0.0731
Si 0.7583 0.3384 -1.5527
C 2.3537 -0.6092 -1.3861
C 1.0563 2.0033 -2.3426
C -0.3502 -0.5727 -2.8193
N -0.8628 -1.8562 -2.2971
O -2.0131 -1.8868 -1.8822
O -0.0875 -2.8035 -2.2694
C -0.3966 -0.8895 0.7472
H -2.6805 -1.0953 2.3517
H -1.8564 -1.6910 3.8081
H -2.7944 -0.1823 3.8671
H 0.1735 -1.6808 2.7124
H 1.4584 0.5936 3.1157
H 2.0498 -0.4225 1.7921
H 0.2557 2.0294 1.5915
H 1.6913 1.6818 0.6454
H -1.2598 2.2803 -0.4615
H -1.9302 1.3766 0.8958
H -2.1262 0.7650 -0.7498
H 2.8836 -0.6305 -2.3394
H 3.0104 -0.1421 -0.6504
H 2.1772 -1.6414 -1.0849
H 0.1216 2.5312 -2.5330
H 1.5797 1.8926 -3.2936
H 1.6710 2.6355 -1.7002
H -1.2160 0.0264 -3.0872
H 0.2390 -0.8095 -3.7029
H -1.4274 -1.2086 0.6014
H 0.2355 -1.6785 0.3298

## c1ccc2cc(CCc3cnnnc3)ccc2c1, C15H13N3

Harmonic vibrations (cm^-1): 23, 27, 37, 90, 104, 160, 182, 242, 278, 323, 358, 371, 402, 409, 463, 484, 496, 524, 543, 599, 626, 664, 674, 706, 756, 781, 783, 789, 816, 830, 864, 874, 906, 925, 939, 956, 966, 970, 982, 983, 984, 999, 1037, 1041, 1067, 1094, 1144, 1156, 1162, 1178, 1197, 1200, 1227, 1235, 1266, 1280, 1291, 1344, 1373, 1392, 1395, 1399, 1410, 1421, 1475, 1491, 1496, 1508, 1551, 1574, 1622, 1623, 1647, 1682, 3043, 3047, 3090, 3101, 3160, 3163, 3171, 3175, 3178, 3179, 3184, 3194, 3207
Zero-point energy: 155.5 kcal/mol
Entropy at 298.15 K (vibrations below 60 cm^-1 counted as 60): 494.4 J/(mol K)
Rotational constants (GHz): 0.750, 0.292, 0.239

31
C15H13N3
C -0.8105 1.7044 3.8607
C -0.6587 0.3007 3.9073
C -0.6820 -0.4369 2.7517
C -0.8576 0.1956 1.4968
C -0.8853 -0.5413 0.2864
C -1.0424 0.0796 -0.9278
C -0.9898 -0.6927 -2.2152
C 0.3808 -0.5604 -2.9084
C 1.4788 -1.1368 -2.0713
C 1.8823 -2.4568 -2.1678
N 2.8195 -2.9905 -1.3807
N 3.4049 -2.2417 -0.4620
N 3.0869 -0.9661 -0.3132
C 2.1481 -0.4219 -1.0899
C -1.1825 1.4906 -0.9639
C -1.1657 2.2313 0.1881
C -1.0015 1.6053 1.4494
C -0.9767 2.3423 2.6584
H -0.7913 2.2744 4.7787
H -0.5200 -0.1904 4.8599
H -0.5611 -1.5117 2.7823
H -0.7699 -1.6181 0.3326
H -1.1927 -1.7473 -2.0229
H -1.7580 -0.3313 -2.9006
H 0.5837 0.4937 -3.1032
H 0.3498 -1.0736 -3.8704
H 1.4543 -3.1323 -2.8986
H 1.9394 0.6240 -0.9029
H -1.3121 1.9833 -1.9200
H -1.2807 3.3067 0.1491
H -1.0898 3.4178 2.6172

## N#CCC(=S)OCCCl, C5H6ClNOS

Harmonic vibrations (cm^-1): 23, 48, 72, 96, 186, 201, 272, 335, 348, 418, 452, 533, 649, 709, 773, 883, 947, 951, 992, 1057, 1103, 1198, 1220, 1241, 1275, 1308, 1338, 1380, 1420, 1462, 1482, 1497, 2304, 3057, 3071, 3098, 3120, 3154, 3164
Zero-point energy: 67.0 kcal/mol
Entropy at 298.15 K (vibrations below 60 cm^-1 counted as 60): 422.6 J/(mol K)
Rotational constants (GHz): 1.436, 0.674, 0.512

15
C5H6ClNOS
N -3.3073 -0.8388 -0.6560
C -2.5788 0.0396 -0.8368
C -1.6513 1.1436 -1.0843
C -0.2115 0.6741 -1.0735
S 0.8278 0.9120 -2.2974
O 0.0444 0.0736 0.0801
C 1.3591 -0.4518 0.2881
C 1.3851 -1.0544 1.6642
Cl 1.2451 0.1960 2.9227
H -1.8729 1.6014 -2.0429
H -1.7785 1.8874 -0.2967
H 2.0894 0.3481 0.1786
H 1.5559 -1.2138 -0.4678
H 0.5633 -1.7502 1.8021
H 2.3300 -1.5667 1.8196